# Calculated geometry and vibrations of CN(C)CC#CC(N)=O, C6H10N2O (gas phase, Å, at the energy minimum)

Frequencies (harmonic, cm-1): 16, 58, 66, 88, 149, 163, 255, 261, 337, 348, 399, 416, 432, 544, 566, 628, 733, 752, 841, 972, 1039, 1070, 1076, 1098, 1125, 1192, 1195, 1312, 1358, 1360, 1365, 1445, 1464, 1478, 1490, 1504, 1511, 1525, 1619, 1751, 2285, 2973, 2977, 3050, 3080, 3081, 3095, 3124, 3127, 3611, 3757
Zero-point energy: 98.9 kcal/mol
Entropy at 298.15 K (vibrations below 60 cm^-1 counted as 60): 433.1 J/(mol K)
Rotational constants (GHz): 3.475, 0.708, 0.667

19
C6H10N2O
N 0.0367 3.8599 -0.6488
C -0.1059 -1.0000 -1.1908
H 1.9799 -2.1184 -0.0515
C 0.1102 1.5244 -0.3094
H 0.0912 4.8089 -0.3284
H -1.2107 -0.8317 1.3083
H -0.2136 3.6580 -1.5968
C -1.2375 -1.7922 0.7761
H -2.1619 -1.8469 0.2024
N -0.1020 -1.9742 -0.1133
H 1.1368 -2.7447 1.3684
H -1.0281 -1.1147 -1.7612
C 0.0086 0.4036 -0.7496
H -1.2417 -2.5940 1.5118
H 0.7230 -1.2210 -1.8641
O 0.5142 3.0579 1.4173
H 1.3113 -0.9925 1.1498
C 0.2419 2.8634 0.2501
C 1.1477 -1.9457 0.6296